## Computed bond dissociation enthalpies of COCC(=NCC(F)(F)F)OC (isolated molecules, 298.15 K, ±2 kJ/mol)

bond: radicals formed, bond dissociation enthalpy (kJ/mol)
C-F: COCC(=NC[C](F)F)OC + [F], 537
C-H: [CH2]OC(COC)=NCC(F)(F)F + [H], 418
C-H: [CH2]OCC(=NCC(F)(F)F)OC + [H], 409
C-O: COC[C]=NCC(F)(F)F + C[O], 408
C-H: COCC(=N[CH]C(F)(F)F)OC + [H], 378
C-C: [CH2]OC + CO[C]=NCC(F)(F)F, 376
C-C: [CH2]N=C(COC)OC + F[C](F)F, 375
C-H: CO[CH]C(=NCC(F)(F)F)OC + [H], 366
C-O: [CH3] + COC(C[O])=NCC(F)(F)F, 356
C-N: COCC(=[N])OC + [CH2]C(F)(F)F, 347
C-O: C[O] + [CH2]C(=NCC(F)(F)F)OC, 323
C-O: COCC([O])=NCC(F)(F)F + [CH3], 313